Heats of reaction, computed (isolated molecules, 298.15 K, ±0.6 kcal/mol)

| reaction | heat of reaction (kcal/mol) | Gibbs energy of reaction (kcal/mol) | log10 K |
| --- | --- | --- | --- |
| Nc1nnc(C(=O)O)s1 + C (methane) -> Cc1nnc(N)s1 + O=CO (formic acid) | 5.5 | 3.0 | -2.2 |